## Calculated reaction enthalpies from bond strengths (isolated molecules, 298.15 K, bond dissociation enthalpies in kJ/mol, machine-learned potential, ±1.8 kJ/mol)

COCS(C)=O + C → CCS(C)=O + CO; broken C-O in COCS(C)=O 351.0, C-H in C 438.0; formed C-C in CCS(C)=O 377.7, O-H in CO 438.1; ΔH 789.0 - 815.8 = -26.8 kJ/mol